# Heart of single atoms of H and N, H8N12, calculated

Start (Å):
N 0.04 0.95 0.07
H 0.42 1.95 0.03
N 1.22 2.27 0.02
N 2.21 2.29 0.01
N 2.93 1.71 -0.05
H 3.22 0.69 0.08
N 2.87 -0.15 -0.14
H 2.35 -0.98 -0.09
N 1.64 -1.53 0.05
N 0.83 -2.19 -0.09
H 0.18 -3.06 0.05
H -0.83 -2.25 0.01
N -1.67 -1.57 0.02
H -2.16 -0.99 -0.01
N -2.84 -0.17 0.00
N -3.21 0.69 0.09
N -2.96 1.61 -0.03
H -2.25 2.28 0.09
H -1.28 2.42 -0.05
N -0.47 1.82 -0.12

Relaxed: 2 HN3, 2 HN2 and 2 H2N
Energy released: 1375 kcal/mol, ±2%

Relaxed positions (Å):
N -1.99 0.05 -1.51
H 0.99 1.80 -1.00
N 1.24 2.77 -0.79
N 2.33 2.77 -0.21
N 3.32 2.93 0.32
H 5.04 0.74 -0.55
N 4.67 -0.10 -0.99
H 3.92 -0.38 -0.36
N 1.38 -0.26 0.05
N 1.32 -1.34 0.51
H 0.38 -1.81 0.51
H -2.00 -2.15 -0.52
N -1.45 -2.49 0.27
H -2.06 -3.16 0.74
N -3.77 -0.65 1.40
N -3.50 0.45 1.31
N -3.14 1.61 1.05
H -3.32 2.21 1.85
H -1.72 1.74 -0.72
N -1.36 1.04 -1.41

Heated to 2200 K, 1.5 ps at each temperature: 2 HN3, H3N, H2N, 2 N2 and H

---

# Pair of linked rings of single atoms of C and O, C12O12

Start (Å):
O (2.39, -0.05, -0.04); C (1.90, 1.13, -0.05); O (0.96, 1.95, 0.00); C (-0.04, 2.24, 0.01); O (-1.26, 2.13, 0.04); C (-1.87, 1.12, 0.06); O (-2.28, 0.03, 0.08); C (-1.94, -1.10, -0.05); O (-1.27, -2.03, -0.02); C (-0.07, -2.20, -0.04); O (1.17, -1.96, -0.07); C (2.05, -1.10, -0.06); O (4.79, 0.05, -0.02); C (4.37, -0.04, 1.12); O (3.54, -0.14, 1.90); C (2.30, -0.06, 2.11); O (1.29, 0.03, 2.00); C (0.48, 0.02, 1.08); O (0.17, -0.03, -0.02); C (0.33, 0.05, -1.06); O (1.30, 0.09, -2.07); C (2.42, -0.04, -2.31); O (3.37, 0.02, -1.90); C (4.33, 0.02, -1.07)

Relaxed: 2 CO2 (carbon dioxide), 8 CO and 2 C
Energy released: 1741 kcal/mol, ±2%

Relaxed positions (Å):
O 2.48 -1.46 0.16
C 2.86 2.02 -0.55
O 0.40 3.14 -0.09
C -0.12 3.82 0.65
O -2.98 2.41 0.14
C -3.19 1.37 0.59
O -3.40 0.32 1.06
C -4.28 -2.59 -0.25
O -3.19 -2.57 -0.55
C -0.36 -4.33 -0.41
O 0.14 -3.48 -0.96
C 3.17 -1.96 -0.58
O 6.83 -0.40 1.70
C 6.90 0.00 2.75
O 3.70 0.42 2.35
C 2.62 0.82 2.36
O 1.53 1.22 2.40
C -0.76 0.25 2.05
O 0.07 -0.20 -1.69
C -0.94 0.13 -1.32
O 3.18 -0.07 -3.48
C 2.27 0.20 -4.08
O 5.30 0.79 -1.04
C 6.17 0.30 -1.57

Heated to 2200 K, 1.5 ps at each temperature: 2 C2O, 2 CO2 and 6 CO

---

# Spiral of single atoms of H and O, H14O15

Start (Å):
O (-0.20, 0.56, -0.04); H (-1.07, 0.01, -0.07); O (-0.76, -1.06, -0.00); H (0.12, -1.40, 0.06); O (1.02, -1.29, -0.01); H (1.80, -0.57, 0.07); O (2.05, 0.40, 0.05); H (1.61, 1.39, 0.14); O (0.90, 2.05, 0.04); H (0.10, 2.48, 0.01); O (-1.00, 2.22, -0.08); H (-1.93, 1.91, 0.00); O (-2.52, 1.20, 0.14); H (-2.88, 0.22, 0.05); O (-2.88, -0.85, -0.01); H (-2.75, -1.85, 0.02); O (-1.84, -2.59, 0.03); H (-1.08, -3.03, -0.04); O (-0.14, -3.31, -0.01); H (1.03, -3.43, -0.01); O (1.78, -3.11, 0.05); H (2.61, -2.58, 0.04); O (3.32, -1.61, 0.04); H (3.79, -0.94, 0.00); O (3.91, 0.19, -0.05); H (3.80, 1.18, -0.04); O (3.33, 2.17, 0.06); H (2.93, 2.94, -0.01); O (2.23, 3.71, 0.01)

Relaxed: 2 H2O2, 2 HO2, 2 H2O, 4 HO and O
Energy released: 950 kcal/mol, ±2%

---

# Spiral of single atoms of H, H28

Start (Å):
H (-1.22, -0.09, -0.01); H (-0.94, -1.22, -0.02); H (0.08, -1.80, -0.02); H (1.27, -1.64, 0.13); H (2.20, -0.73, 0.08); H (2.47, 0.49, -0.09); H (2.06, 1.50, -0.09); H (1.17, 2.50, 0.06); H (0.10, 2.90, -0.05); H (-1.19, 2.89, 0.03); H (-2.32, 2.22, 0.03); H (-3.10, 1.37, -0.14); H (-3.59, 0.18, -0.03); H (-3.66, -1.06, -0.00); H (-3.29, -2.08, 0.00); H (-2.36, -3.14, 0.01); H (-1.24, -3.86, -0.02); H (-0.16, -4.26, 0.05); H (1.05, -4.16, -0.05); H (2.25, -3.84, -0.06); H (3.27, -3.01, 0.03); H (4.14, -2.12, 0.01); H (4.63, -0.96, -0.01); H (4.77, 0.25, 0.01); H (4.75, 1.41, 0.05); H (4.34, 2.60, 0.06); H (3.50, 3.64, 0.03); H (2.69, 4.39, 0.05)

Relaxed: 13 H2 and 2 H
Energy released: 461 kcal/mol, ±2%

---

# Spring of single atoms of S, S25

Start (Å):
S (3.19, 0.06, 0.06); S (2.51, 1.82, 0.47); S (0.76, 2.84, 0.88); S (-1.14, 2.88, 1.26); S (-2.58, 1.67, 1.58); S (-3.06, -0.38, 2.15); S (-2.20, -1.95, 2.55); S (-0.62, -3.02, 2.87); S (1.30, -2.75, 3.26); S (2.76, -1.29, 3.75); S (3.04, 0.43, 4.11); S (2.16, 2.26, 4.57); S (0.41, 2.96, 5.02); S (-1.59, 2.56, 5.35); S (-2.82, 1.21, 5.67); S (-2.97, -0.71, 6.21); S (-1.89, -2.53, 6.68); S (-0.06, -3.16, 6.97); S (1.88, -2.56, 7.36); S (2.86, -0.83, 7.88); S (2.80, 1.05, 8.21); S (1.63, 2.60, 8.67); S (-0.25, 3.08, 9.16); S (-2.01, 2.31, 9.57); S (-3.04, 0.66, 9.98)

Relaxed: S9, S7, S3 and 3 S2
Energy released: 449 kcal/mol, ±2%

Relaxed positions (Å):
S 1.51 0.50 2.02
S 2.12 2.42 1.62
S 0.77 3.66 2.51
S -0.87 3.59 1.21
S -2.04 2.15 1.77
S -1.59 -1.02 3.37
S -2.87 -2.40 3.45
S -0.96 -4.26 3.22
S 0.37 -2.93 3.21
S 1.79 0.24 4.06
S 3.77 0.16 4.35
S 4.27 2.21 4.86
S 2.69 3.15 5.38
S -1.00 2.03 5.35
S -2.93 1.97 5.62
S -3.39 0.14 6.63
S -1.77 -3.39 5.67
S -0.41 -2.08 5.60
S 3.03 -2.77 6.18
S 2.79 -1.64 7.71
S 1.80 -0.01 7.45
S -0.19 2.91 7.25
S -1.76 3.19 8.38
S -2.14 1.37 9.42
S -1.87 -0.01 7.95

Heated to 2200 K, 1.5 ps at each temperature: S7, S4, 2 S3 and 4 S2

---

# Tree of single atoms of Be and O, Be6O6

Start (Å):
O 0.05 -0.09 0.01
Be 0.06 1.57 0.06
O 0.03 3.21 -0.06
Be 0.04 5.00 -0.07
O 0.04 6.47 -0.01
Be -0.07 8.15 0.02
O -3.39 3.50 -0.01
Be -1.69 2.85 -0.06
O 1.71 2.94 -0.07
Be 3.52 3.51 -0.00
O -2.38 6.34 0.02
Be 2.22 6.36 0.19

Relaxed: Be6O6
Energy released: 24.8 eV, ±2%

Relaxed positions (Å):
O (-0.48, 2.22, -1.09); Be (0.62, 2.37, -0.08); O (-0.30, 3.44, 1.00); Be (-0.46, 4.87, 1.08); O (0.35, 6.00, 0.14); Be (-1.02, 5.97, -0.48); O (-1.88, 4.70, -0.72); Be (-1.16, 3.23, -0.32); O (2.12, 2.38, 0.03); Be (2.62, 3.67, -0.09); O (-1.97, 5.48, 0.64); Be (1.70, 5.47, -0.10)